# Reaction energies, computed (isolated molecules, 298.15 K, from a machine-learned potential, ±0.04 eV)

reaction,type,heat of reaction (eV)
COc1c([N+](=O)[O-])ccc(F)c1Nc1ccc2nnoc2c1 + O (water) = COc1cccc(F)c1Nc1ccc2nnoc2c1 + O[N+](=O)[O-] (nitric acid),reverse of the nitration of the aromatic ring with nitric acid,0.967
COc1ccc([N+](=O)[O-])c(F)c1Nc1ccc2nnoc2c1 + O (water) = COc1cccc(F)c1Nc1ccc2nnoc2c1 + O[N+](=O)[O-] (nitric acid),reverse of the nitration of the aromatic ring with nitric acid,1.006
COc1c(Cl)ccc(F)c1Nc1ccc2nnoc2c1 + Cl (hydrogen chloride) = COc1cccc(F)c1Nc1ccc2nnoc2c1 + ClCl (chlorine),reverse of the chlorination of the aromatic ring,1.075
COc1cccc(F)c1Nc1cc(Cl)c2nnoc2c1 + Cl (hydrogen chloride) = COc1cccc(F)c1Nc1ccc2nnoc2c1 + ClCl (chlorine),reverse of the chlorination of the aromatic ring,1.172
Fc1cccc(OCCl)c1Nc1ccc2nnoc2c1 + Cl (hydrogen chloride) = COc1cccc(F)c1Nc1ccc2nnoc2c1 + ClCl (chlorine),reverse of the chlorination of a saturated carbon,1.257
COc1cc(OC(C)C(N)=O)ccc1[N+](=O)[O-] + O (water) = COc1cccc(OC(C)C(N)=O)c1 + O[N+](=O)[O-] (nitric acid),reverse of the nitration of the aromatic ring with nitric acid,1.098
COc1ccc([N+](=O)[O-])c(OC(C)C(N)=O)c1 + O (water) = COc1cccc(OC(C)C(N)=O)c1 + O[N+](=O)[O-] (nitric acid),reverse of the nitration of the aromatic ring with nitric acid,1.213
COc1cccc(OC(C)(Cl)C(N)=O)c1 + Cl (hydrogen chloride) = COc1cccc(OC(C)C(N)=O)c1 + ClCl (chlorine),reverse of the chlorination of a saturated carbon,1.209
CC(N)=O (acetamide) + CCOc1cccc(OC)c1 = COc1cccc(OC(C)C(N)=O)c1 + C (methane),reverse of the exchange of groups with methane,-0.256
COc1ccc(Cl)c(OC(C)C(N)=O)c1 + Cl (hydrogen chloride) = COc1cccc(OC(C)C(N)=O)c1 + ClCl (chlorine),reverse of the chlorination of the aromatic ring,1.182
COc1cccc(OC(C)C(=O)O)c1 + N (ammonia) = COc1cccc(OC(C)C(N)=O)c1 + O (water),reverse of the hydrolysis of the C(=O)-N bond,-0.205
COc1cccc(OC(C)C)c1 + NC=O (formamide) = COc1cccc(OC(C)C(N)=O)c1 + C (methane),reverse of the exchange of groups with methane,-0.379
COc1cc(Cl)cc(OC(C)C(N)=O)c1 + Cl (hydrogen chloride) = COc1cccc(OC(C)C(N)=O)c1 + ClCl (chlorine),reverse of the chlorination of the aromatic ring,1.260